**Reaction enthalpies from bond strengths, calculated (isolated molecules, 298.15 K, bond dissociation enthalpies in kJ/mol, from a machine-learned potential, ±2 kJ/mol)**

C=C(c1ccc(C#N)cc1)C1CO1 + bromine, BrBr → bromooxirane, BrC1CO1 + C=C(Br)c1ccc(C#N)cc1; broken C-C in C=C(c1ccc(C#N)cc1)C1CO1 412.3, Br-Br in bromine, BrBr 192.5; formed C-Br in bromooxirane, BrC1CO1 310.6, C-Br in C=C(Br)c1ccc(C#N)cc1 296.0; ΔH 604.8 - 606.6 = -1.8 kJ/mol

C=C(c1ccc(C)cc1)C1CO1 + methane, C → Cc1ccc(C)cc1 + vinyloxirane, C=CC1CO1; broken C-C in C=C(c1ccc(C)cc1)C1CO1 480.3, C-H in methane, C 438.0; formed C-C in Cc1ccc(C)cc1 431.9, C-H in vinyloxirane, C=CC1CO1 458.0; ΔH 918.3 - 889.9 = 28.4 kJ/mol

C=C(c1ccc(Cl)cc1)C1CO1 + methane, C → methyloxirane, CC1CO1 + C=Cc1ccc(Cl)cc1; broken C-C in C=C(c1ccc(Cl)cc1)C1CO1 412.7, C-H in methane, C 438.0; formed C-C in methyloxirane, CC1CO1 404.7, C-H in C=Cc1ccc(Cl)cc1 431.4; ΔH 850.7 - 836.1 = 14.6 kJ/mol

C=C(c1ccc(OC)cc1)C1CO1 + chlorine, ClCl → C=C(Cl)C1CO1 + COc1ccc(Cl)cc1; broken C-C in C=C(c1ccc(OC)cc1)C1CO1 483.3, Cl-Cl in chlorine, ClCl 242.0; formed C-Cl in C=C(Cl)C1CO1 393.6, C-Cl in COc1ccc(Cl)cc1 408.1; ΔH 725.3 - 801.7 = -76.4 kJ/mol

C#CC(=O)C1CO1 + hydrogen fluoride, F → O=C(F)C1CO1 + acetylene, C#C; broken C-C in C#CC(=O)C1CO1 485.6, F-H in hydrogen fluoride, F 570.3; formed C-F in O=C(F)C1CO1 503.8, C-H in acetylene, C#C 557.2; ΔH 1055.9 - 1061.0 = -5.1 kJ/mol

C=CC(=O)C1CO1 + chloromethane, CCl → methyloxirane, CC1CO1 + C=CC(=O)Cl; broken C-C in C=CC(=O)C1CO1 370.0, C-Cl in chloromethane, CCl 349.7; formed C-C in methyloxirane, CC1CO1 404.7, C-Cl in C=CC(=O)Cl 349.8; ΔH 719.7 - 754.5 = -34.8 kJ/mol

C=CCC(=O)C1CO1 + ammonia, N → NCC(=O)C1CO1 + ethylene, C=C; broken C-C in C=CCC(=O)C1CO1 391.2, N-H in ammonia, N 448.6; formed C-N in NCC(=O)C1CO1 332.9, C-H in ethylene, C=C 462.1; ΔH 839.8 - 795.0 = 44.8 kJ/mol

CC(C)C(=O)C1CO1 + hydrogen bromide, Br → bromooxirane, BrC1CO1 + CC(C)C=O; broken C-C in CC(C)C(=O)C1CO1 370.7, Br-H in hydrogen bromide, Br 364.7; formed C-Br in bromooxirane, BrC1CO1 310.6, C-H in CC(C)C=O 373.3; ΔH 735.4 - 683.9 = 51.5 kJ/mol

CCC(=O)C1CO1 + bromine, BrBr → O=C(Br)C1CO1 + bromoethane, CCBr; broken C-C in CCC(=O)C1CO1 359.5, Br-Br in bromine, BrBr 192.5; formed C-Br in O=C(Br)C1CO1 289.5, C-Br in bromoethane, CCBr 296.5; ΔH 552.0 - 586.0 = -34.0 kJ/mol